Computed reaction energies (gas phase, 298.15 K, ±0.7 kcal/mol)

| reaction | type | heat of reaction (kcal/mol) | ΔG (kcal/mol) |
| --- | --- | --- | --- |
| c1noc2c1CCCC2 + nitric acid, O[N+](=O)[O-] -> O=[N+]([O-])c1noc2c1CCCC2 + water, O | nitration of the aromatic ring with nitric acid | -23.5 | -22.2 |